Vibrations (calculated, isolated molecules, harmonic):

CO/C(CCO)=N/CNC(C)=O, C7H14N2O3:

Frequencies (harmonic, cm-1): 44, 56, 78, 110, 125, 144, 162, 187, 195, 225, 231, 291, 310, 378, 436, 468, 503, 547, 618, 643, 658, 673, 708, 782, 876, 900, 990, 1001, 1014, 1060, 1089, 1090, 1108, 1114, 1132, 1184, 1186, 1229, 1266, 1280, 1309, 1335, 1366, 1402, 1410, 1416, 1462, 1478, 1479, 1490, 1493, 1497, 1509, 1520, 1524, 1566, 1713, 1735, 3015, 3057, 3058, 3078, 3080, 3097, 3136, 3139, 3152, 3154, 3156, 3167, 3646, 3686
Zero-point energy: 6.039 eV
Entropy at 298.15 K (vibrations below 60 cm^-1 counted as 60): 481.8 J/(mol K)
Rotational constants (GHz): 1.374, 0.607, 0.495

C=C[C@@H](N/C=C/SC)[N+](=O)[O-], C6H10N2O2S:

Frequencies (harmonic, cm-1): 34, 55, 58, 87, 104, 125, 173, 197, 232, 257, 302, 313, 386, 410, 531, 568, 616, 641, 695, 730, 787, 804, 877, 897, 960, 964, 974, 994, 1010, 1022, 1039, 1148, 1253, 1283, 1302, 1321, 1345, 1353, 1361, 1391, 1454, 1475, 1490, 1533, 1628, 1675, 1698, 3045, 3104, 3137, 3145, 3158, 3161, 3187, 3199, 3256, 3601
Zero-point energy: 4.435 eV
Entropy at 298.15 K (vibrations below 60 cm^-1 counted as 60): 473.5 J/(mol K)
Rotational constants (GHz): 1.666, 0.469, 0.419

C=C[C@@H](N/C=C\SC)[N+](=O)[O-], C6H10N2O2S:

Frequencies (harmonic, cm-1): 39, 48, 56, 72, 104, 115, 181, 225, 227, 239, 328, 338, 427, 511, 561, 584, 641, 664, 722, 734, 768, 782, 813, 870, 949, 968, 980, 996, 999, 1023, 1068, 1138, 1239, 1277, 1296, 1322, 1343, 1352, 1388, 1391, 1452, 1474, 1492, 1494, 1619, 1685, 1696, 3050, 3100, 3146, 3154, 3161, 3169, 3191, 3196, 3256, 3520
Zero-point energy: 4.441 eV
Entropy at 298.15 K (vibrations below 60 cm^-1 counted as 60): 470.6 J/(mol K)
Rotational constants (GHz): 1.442, 0.579, 0.500

COCCC(=O)OC(=O)CBr, C6H9BrO4:

Frequencies (harmonic, cm-1): 22, 45, 63, 67, 93, 108, 126, 181, 232, 237, 275, 331, 408, 470, 514, 554, 628, 733, 743, 806, 826, 906, 972, 1008, 1094, 1100, 1125, 1154, 1182, 1186, 1231, 1235, 1246, 1263, 1313, 1359, 1444, 1455, 1467, 1486, 1501, 1514, 1532, 1819, 1842, 2997, 3003, 3037, 3058, 3068, 3114, 3133, 3147, 3210
Zero-point energy: 4.132 eV
Entropy at 298.15 K (vibrations below 60 cm^-1 counted as 60): 483.6 J/(mol K)
Rotational constants (GHz): 1.249, 0.367, 0.307

C=CC(C=C)C[C@@H](C=C)C1CCC1, C13H20:

Frequencies (harmonic, cm-1): 29, 56, 68, 76, 90, 101, 114, 146, 186, 248, 266, 281, 325, 344, 389, 404, 438, 494, 579, 619, 650, 693, 708, 786, 805, 837, 887, 910, 933, 934, 935, 938, 952, 960, 992, 1001, 1017, 1020, 1024, 1030, 1044, 1074, 1114, 1122, 1146, 1181, 1185, 1206, 1224, 1253, 1257, 1262, 1271, 1277, 1291, 1302, 1314, 1317, 1330, 1334, 1372, 1386, 1397, 1451, 1457, 1464, 1481, 1489, 1498, 1516, 1681, 1689, 1691, 3020, 3024, 3030, 3040, 3045, 3054, 3065, 3066, 3109, 3116, 3121, 3130, 3136, 3141, 3143, 3145, 3154, 3231, 3234, 3238
Zero-point energy: 8.033 eV
Entropy at 298.15 K (vibrations below 60 cm^-1 counted as 60): 507.7 J/(mol K)
Rotational constants (GHz): 1.166, 0.438, 0.403

CO[C@@H]1CNC1=O, C4H7NO2:

Frequencies (harmonic, cm-1): 94, 126, 171, 245, 260, 394, 472, 512, 722, 762, 858, 941, 992, 1047, 1097, 1167, 1177, 1190, 1198, 1234, 1259, 1307, 1365, 1412, 1484, 1500, 1522, 1528, 1850, 3014, 3027, 3077, 3093, 3138, 3156, 3630
Zero-point energy: 3.101 eV
Entropy at 298.15 K (vibrations below 60 cm^-1 counted as 60): 348.3 J/(mol K)
Rotational constants (GHz): 4.292, 2.482, 1.681